# Electron affinities of radicals, computed (gas phase, 298.15 K, ±0.5 kcal/mol)

radical: anion | electron affinity (kcal/mol)
CC(CCC[O])C1CC1: CC(CCC[O-])C1CC1 | 43.4
CC(CCC[O])N(C)C: CC(CCC[O-])N(C)C | 44.0
CC(CCC[O])[N+](=O)[O-]: CC(CCC[O-])[N+](=O)[O-] | 55.0
C[C](CCCl)C(=O)O: C[C-](CCCl)C(=O)O | 43.1
CC(CCCl)C([O])=O: CC(CCCl)C(=O)[O-] | 84.4